# Reaction energies (calculated, isolated molecules, 298.15 K, from a machine-learned potential, ±0.03 eV)

reaction: type, reaction enthalpy (eV), ΔG (eV)
- COC(=O)COCC(C)(C)C + O = CC(C)(C)COCC(=O)O + CO: hydrolysis of the C(=O)-O bond, 0.214, 0.158
- COC(=O)COCC(C)(C)C + ClCl = COC(=O)COC(Cl)C(C)(C)C + Cl: chlorination of a saturated carbon, -1.502, -1.461
- COC(=O)COCC(C)(C)C + C = CC(C)(C)C + COCC(=O)OC: exchange of groups with methane, 0.254, 0.211
- COC(=O)COCC(C)(C)C + ClCl = COC(=O)C(Cl)OCC(C)(C)C + Cl: chlorination of a saturated carbon, -1.275, -1.256
- COC(=O)COCC(C)(C)C + C = CC(C)C + CCOCC(=O)OC: exchange of groups with methane, 0.234, 0.137
- COC(=O)COCC(C)C + C = CC + CCCOCC(=O)OC: exchange of groups with methane, 0.193, 0.149
- COC(=O)COCC(C)C + ClCl = COC(=O)C(Cl)OCC(C)C + Cl: chlorination of a saturated carbon, -1.264, -1.245
- COC(=O)COCC(C)C + C = CCOCC(C)C + COC=O: exchange of groups with methane, 0.263, 0.156
- COC(=O)COCC(C)C + O = CC(C)COCC(=O)O + CO: hydrolysis of the C(=O)-O bond, 0.218, 0.158
- COC(=O)COCC(C)C + ClCl = COC(=O)COC(Cl)C(C)C + Cl: chlorination of a saturated carbon, -1.519, -1.477
- COC(=O)COCC(F)(F)F + C = CCOCC(=O)OC + FC(F)F: exchange of groups with methane, 0.232, 0.139
- COC(=O)COCC(F)(F)F + O = CO + O=C(O)COCC(F)(F)F: hydrolysis of the C(=O)-O bond, 0.224, 0.170
- COC(=O)COCC(F)(F)F + C = CC(F)(F)F + COCC(=O)OC: exchange of groups with methane, 0.016, -0.065
- COC(=O)COCC(F)(F)F + ClCl = COC(=O)C(Cl)OCC(F)(F)F + Cl: chlorination of a saturated carbon, -1.171, -1.158
- COC(=O)COCC(F)(F)F + ClCl = O=C(COCC(F)(F)F)OCCl + Cl: chlorination of a saturated carbon, -1.206, -1.167
- COC(=O)COCC(N)=O + C = COC(C)=O + COCC(N)=O: exchange of groups with methane, 0.089, -0.076
- COC(=O)COCC(N)=O + ClCl = NC(=O)COCC(=O)OCCl + Cl: chlorination of a saturated carbon, -1.110, -1.108
- COC(=O)COCC(N)=O + O = COC(=O)COCC(=O)O + N: hydrolysis of the C(=O)-N bond, 0.164, 0.154
- COC(=O)COCC(N)=O + C = CC(N)=O + COCC(=O)OC: exchange of groups with methane, 0.254, 0.078
- COC(=O)COCC(N)=O + ClCl = COC(=O)C(Cl)OCC(N)=O + Cl: chlorination of a saturated carbon, -1.188, -1.183
- COC(=O)COCC(N)=O + O = CO + NC(=O)COCC(=O)O: hydrolysis of the C(=O)-O bond, 0.233, 0.175
- COC(=O)COCCO = COC(=O)COCC=O + [H][H]: loss of hydrogen from the alcohol, 0.924, 0.516
- COC(=O)COCCO + ClCl = COC(=O)C(Cl)OCCO + Cl: chlorination of a saturated carbon, -1.209, -1.224
- COC(=O)COCCO + C = CCOCCO + COC=O: exchange of groups with methane, 0.284, 0.147
- COC(=O)COCCO + C = COC(C)=O + COCCO: exchange of groups with methane, 0.114, -0.048
- COC(=O)COCCO + ClCl = COC(=O)COCC(O)Cl + Cl: chlorination of a saturated carbon, -1.380, -1.379
- COC(=O)COCCO = C=COCC(=O)OC + O: loss of water, 0.336, -0.168
- COC(=O)COCCO + O = CO + O=C(O)COCCO: hydrolysis of the C(=O)-O bond, 0.247, 0.156
- COC(=O)COCCc1ccccc1 + O[N+](=O)[O-] = COC(=O)COCCc1ccccc1[N+](=O)[O-] + O: nitration of the aromatic ring with nitric acid, -1.188, -1.096
- COC(=O)COCCc1ccccc1 + C = CCOCCc1ccccc1 + COC=O: exchange of groups with methane, 0.264, 0.147
- COC(=O)COCCc1ccccc1 + C = CCOCC(=O)OC + Cc1ccccc1: exchange of groups with methane, 0.122, -0.020
- COC(=O)COCCc1ccccc1 + ClCl = O=C(COCCc1ccccc1)OCCl + Cl: chlorination of a saturated carbon, -1.234, -1.164
- COC(=O)COCCc1ccccc1 + ClCl = COC(=O)COCCc1ccc(Cl)cc1 + Cl: chlorination of the aromatic ring, -1.287, -1.235
- COC(=O)COCCc1ccccc1 + ClCl = COC(=O)COCCc1cccc(Cl)c1 + Cl: chlorination of the aromatic ring, -1.286, -1.250
- COC(=O)COCCc1ccccc1 + O[N+](=O)[O-] = COC(=O)COCCc1ccc([N+](=O)[O-])cc1 + O: nitration of the aromatic ring with nitric acid, -1.346, -1.260
- COC(=O)COCCc1ccccc1 + ClCl = COC(=O)COCC(Cl)c1ccccc1 + Cl: chlorination of a saturated carbon, -1.241, -1.202
- COC(=O)COCCl + C = CCOCCl + COC=O: exchange of groups with methane, 0.248, 0.150
- COC(=O)COCCl + O = COC(=O)COCO + Cl: exchange of chlorine for hydroxyl, 0.006, 0.049
- COC(=O)COCCl + ClCl = COC(=O)COC(Cl)Cl + Cl: chlorination of a saturated carbon, -1.134, -1.104
- COC(=O)COCCl + ClCl = COC(=O)C(Cl)OCCl + Cl: chlorination of a saturated carbon, -1.168, -1.142
- COC(=O)COCCl + O = CO + O=C(O)COCCl: hydrolysis of the C(=O)-O bond, 0.224, 0.172
- COC(=O)COCCl + C = COC(C)=O + COCCl: exchange of groups with methane, 0.079, -0.045
- COC(=O)COCN + ClCl = COC(=O)COC(N)Cl + Cl: chlorination of a saturated carbon, -1.496, -1.467
- COC(=O)COCN + C = COC(C)=O + COCN: exchange of groups with methane, 0.092, -0.034
- COC(=O)COCN + O = CO + NCOCC(=O)O: hydrolysis of the C(=O)-O bond, 0.214, 0.149
- COC(=O)COCN + C = CCOCN + COC=O: exchange of groups with methane, 0.271, 0.171
- COC(=O)COCN + ClCl = COC(=O)C(Cl)OCN + Cl: chlorination of a saturated carbon, -1.286, -1.246
- COC(=O)COCNC(C)=O + C = COC(C)=O + COCNC(C)=O: exchange of groups with methane, 0.082, -0.059
- COC(=O)COCNC(C)=O + O = CC(=O)NCOCC(=O)O + CO: hydrolysis of the C(=O)-O bond, 0.139, 0.115
- COC(=O)COCNC(C)=O + C = CCOCNC(C)=O + COC=O: exchange of groups with methane, 0.254, 0.141
- COC(=O)COCNC(C)=O + ClCl = COC(=O)COCNC(=O)CCl + Cl: chlorination of a saturated carbon, -1.221, -1.139
- COC(=O)COCNC(C)=O + O = CC(=O)O + COC(=O)COCN: hydrolysis of the C(=O)-N bond, 0.149, 0.087
- COC(=O)COCNC(C)=O + ClCl = CC(=O)NCOCC(=O)OCCl + Cl: chlorination of a saturated carbon, -1.190, -1.131
- COC(=O)COCS + C = CCOCS + COC=O: exchange of groups with methane, 0.272, 0.170
- COC(=O)COCS + O = CO + O=C(O)COCS: hydrolysis of the C(=O)-O bond, 0.219, 0.165
- COC(=O)COCS + ClCl = COC(=O)C(Cl)OCS + Cl: chlorination of a saturated carbon, -1.144, -1.121
- COC(=O)COCS + ClCl = O=C(COCS)OCCl + Cl: chlorination of a saturated carbon, -1.161, -1.127
- COC(=O)COCS + C = COC(C)=O + COCS: exchange of groups with methane, 0.099, -0.027
- COC(=O)COCc1ccc(C#N)cc1 + ClCl = COC(=O)COCc1ccc(C#N)cc1Cl + Cl: chlorination of the aromatic ring, -1.247, -1.211
- COC(=O)COCc1ccc(C#N)cc1 + ClCl = COC(=O)COC(Cl)c1ccc(C#N)cc1 + Cl: chlorination of a saturated carbon, -1.422, -1.393
- COC(=O)COCc1ccc(C#N)cc1 + C = C#N + COC(=O)COCc1ccc(C)cc1: exchange of groups with methane, 0.388, 0.339
- COC(=O)COCc1ccc(C#N)cc1 + ClCl = COC(=O)C(Cl)OCc1ccc(C#N)cc1 + Cl: chlorination of a saturated carbon, -1.219, -1.202
- COC(=O)COCc1ccc(C#N)cc1 + C = COCC(=O)OC + Cc1ccc(C#N)cc1: exchange of groups with methane, 0.188, 0.033
- COC(=O)COCc1ccc(C#N)cc1 + O = CO + N#Cc1ccc(COCC(=O)O)cc1: hydrolysis of the C(=O)-O bond, 0.227, 0.171
- COC(=O)COCc1ccc(C#N)cc1 + O = COC(=O)COCc1ccc(C(N)=O)cc1: addition of water to the C≡N bond, -0.754, -0.257
- COC(=O)COCc1ccc(C#N)cc1 + O[N+](=O)[O-] = COC(=O)COCc1ccc(C#N)cc1[N+](=O)[O-] + O: nitration of the aromatic ring with nitric acid, -1.144, -1.058
- COC(=O)COCc1ccccc1 + O[N+](=O)[O-] = COC(=O)COCc1ccc([N+](=O)[O-])cc1 + O: nitration of the aromatic ring with nitric acid, -1.327, -1.263
- COC(=O)COCc1ccccc1 + C = COCC(=O)OC + Cc1ccccc1: exchange of groups with methane, 0.211, 0.061
- COC(=O)COCc1ccccc1 + ClCl = O=C(COCc1ccccc1)OCCl + Cl: chlorination of a saturated carbon, -1.198, -1.163
- COC(=O)COCc1ccccc1 + ClCl = COC(=O)COCc1ccc(Cl)cc1 + Cl: chlorination of the aromatic ring, -1.274, -1.248
- COC(=O)COCc1ccccc1 + O[N+](=O)[O-] = COC(=O)COCc1cccc([N+](=O)[O-])c1 + O: nitration of the aromatic ring with nitric acid, -1.331, -1.260
- COC(=O)COCc1ccccc1 + ClCl = COC(=O)C(Cl)OCc1ccccc1 + Cl: chlorination of a saturated carbon, -1.240, -1.196
- COC(=O)COCc1ccccc1 + ClCl = COC(=O)COCc1cccc(Cl)c1 + Cl: chlorination of the aromatic ring, -1.276, -1.244
- COC(=O)COCc1ccccc1 + O = CO + O=C(O)COCc1ccccc1: hydrolysis of the C(=O)-O bond, 0.214, 0.158